## Bond lengths and angles (calculated, gas phase, atoms numbered as in the SMILES, hydrogens last)

### C#CC/C=C\C=C\CO

bond   length (Å)
C1#C2  1.205
C2-C3  1.464
C3-C4  1.504
C4=C5  1.341
C5-C6  1.453
C6=C7  1.341
C7-C8  1.492
C8-O9  1.423

angle     value (degrees)
C1-C2-C3  178.8
C2-C3-C4  111.7
C3-C4-C5  126.1
C4-C5-C6  126.6
C5-C6-C7  123.0
C6-C7-C8  123.4
C7-C8-O9  112.0

### CC(C)(C)/C(=N/OCN)c1cc(N)c(Cl)c(OC=O)n1

bond      length (Å)
C1-C2     1.532
C2-C3     1.527
C2-C4     1.534
C2-C5     1.525
C5=N6     1.281
N6-O7     1.398
O7-C8     1.437
C8-N9     1.423
C5-C10    1.491
C10:C11   1.383
C11:C12   1.399
C12-N13   1.366
C12:C14   1.399
C14-Cl15  1.722
C14:C16   1.386
C16-O17   1.385
O17-C18   1.356
C18=O19   1.193
C16:N20   1.312
N20:C10   1.342

angle       value (degrees)
C1-C2-C3    109.0
C1-C2-C4    109.5
C1-C2-C5    109.6
C3-C2-C4    108.9
C3-C2-C5    110.5
C4-C2-C5    109.3
C2-C5-N6    117.3
C2-C5-C10   119.4
N6-C5-C10   123.3
C5-N6-O7    113.5
N6-O7-C8    107.3
O7-C8-N9    115.4
C5-C10-C11  120.3
C5-C10-N20  116.5

### CC(C)(C)[C@@H]1CC[C@H](S(N)(=O)=O)[C@H](Cc2cnoc2)C1

bond     length (Å)
C1-C2    1.529
C2-C3    1.530
C2-C4    1.530
C2-C5    1.549
C5-C6    1.530
C6-C7    1.527
C7-C8    1.530
C8-S9    1.792
S9-N10   1.649
S9=O11   1.431
S9=O12   1.432
C8-C13   1.538
C13-C14  1.535
C14-C15  1.493
C15:C16  1.425
C16:N17  1.307
N17:O18  1.390
O18:C19  1.343
C13-C20  1.528
C20-C5   1.530
C19:C15  1.355

angle      value (degrees)
C1-C2-C3   108.8
C1-C2-C4   108.8
C1-C2-C5   112.2
C3-C2-C4   107.6
C3-C2-C5   109.8
C4-C2-C5   109.6
C2-C5-C6   113.8
C2-C5-C20  113.3
C6-C5-C20  109.3
C5-C6-C7   111.7
C6-C7-C8   114.2
C7-C8-S9   112.5
C7-C8-C13  109.9
S9-C8-C13  113.7

### C=CC/C=C/OCCc1ccccc1

bond     length (Å)
C1=C2    1.332
C2-C3    1.501
C3-C4    1.502
C4=C5    1.336
C5-O6    1.355
O6-C7    1.417
C7-C8    1.516
C8-C9    1.504
C9:C10   1.395
C10:C11  1.391
C11:C12  1.391
C12:C13  1.390
C13:C14  1.391
C14:C9   1.395

angle        value (degrees)
C1-C2-C3     124.3
C2-C3-C4     112.2
C3-C4-C5     121.6
C4-C5-O6     128.0
C5-O6-C7     116.0
O6-C7-C8     107.8
C7-C8-C9     110.7
C8-C9-C10    120.7
C8-C9-C14    120.7
C10-C9-C14   118.6
C9-C10-C11   120.8
C10-C11-C12  120.1
C11-C12-C13  119.6
C12-C13-C14  120.1

### C[Si](C)(C)[C@@]1(S(N)(=O)=O)CCOC1

bond     length (Å)
C1-Si2   1.861
Si2-C3   1.862
Si2-C4   1.868
Si2-C5   1.923
C5-S6    1.764
S6-N7    1.656
S6=O8    1.432
S6=O9    1.432
C5-C10   1.551
C10-C11  1.526
C11-O12  1.420
O12-C13  1.412
C13-C5   1.554

angle       value (degrees)
C1-Si2-C3   111.0
C1-Si2-C4   110.2
C1-Si2-C5   110.4
C3-Si2-C4   109.8
C3-Si2-C5   110.2
C4-Si2-C5   105.0
Si2-C5-S6   110.5
Si2-C5-C10  110.8
Si2-C5-C13  111.0
S6-C5-C10   111.4
S6-C5-C13   109.8
C10-C5-C13  103.1
C5-S6-N7    104.7
C5-S6-O8    107.7

### N#CCCc1cnccn1

bond    length (Å)
N1#C2   1.156
C2-C3   1.463
C3-C4   1.533
C4-C5   1.501
C5:C6   1.393
C6:N7   1.333
N7:C8   1.332
C8:C9   1.391
C9:N10  1.331
N10:C5  1.337

angle      value (degrees)
N1-C2-C3   178.0
C2-C3-C4   111.4
C3-C4-C5   111.4
C4-C5-C6   122.2
C4-C5-N10  116.6
C6-C5-N10  121.1
C5-C6-N7   122.6
C6-N7-C8   115.9
N7-C8-C9   121.9
C8-C9-N10  122.0
C9-N10-C5  116.4